Enthalpies of homolysis, calculated (gas phase, 298.15 K, ±0.5 kcal/mol)

N#Cc1cncnc1

bond: radicals formed | enthalpy of homolysis (kcal/mol)
C-H: N#Cc1[c]ncnc1 + [H] | 108.1
C-H: N#Cc1cn[c]nc1 + [H] | 109.9
C-C: [C]#N + [c]1cncnc1 | 132.1

N#Cc1ncc(F)cn1

C-H: N#Cc1n[c]c(F)cn1 + [H] | 108.9
C-F: N#Cc1nc[c]cn1 + [F] | 125.1
C-C: [C]#N + Fc1cn[c]nc1 | 125.5

N#Cc1ncc(N)cn1

N-H: N#Cc1ncc([NH])cn1 + [H] | 94.0
C-H: N#Cc1n[c]c(N)cn1 + [H] | 106.8
C-N: N#Cc1nc[c]cn1 + [NH2] | 107.5
C-C: [C]#N + Nc1cn[c]nc1 | 127.5

N#Cc1ncc(O)cn1

O-H: N#Cc1ncc([O])cn1 + [H] | 91.0
C-H: N#Cc1n[c]c(O)cn1 + [H] | 106.7
C-O: N#Cc1nc[c]cn1 + [OH] | 112.6
C-C: [C]#N + Oc1cn[c]nc1 | 126.6